Vibrations of C=CCCN=C=N, C5H8N2, computed (isolated molecules, harmonic):

Frequencies (harmonic, cm-1): 53, 81, 101, 209, 288, 394, 429, 475, 602, 645, 661, 831, 876, 942, 968, 974, 1002, 1022, 1044, 1162, 1254, 1258, 1324, 1357, 1381, 1394, 1457, 1486, 1518, 1695, 2190, 3037, 3039, 3096, 3114, 3139, 3148, 3236, 3587
Zero-point energy: 77.9 kcal/mol
Entropy at 298.15 K (vibrations below 60 cm^-1 counted as 60): 366.4 J/(mol K)
Rotational constants (GHz): 3.655, 2.104, 1.459